Proton affinities, computed (isolated molecules, 298.15 K, machine-learned potential, ±0.02 eV)

NC(=O)CC=CC(=O)CBr:

ion formed	atom	proton affinity (eV)
NC(=[OH+])CC=CC(=O)CBr	O	9.188

CN(C)C(CC(OC(F)(F)F)c1ccnnc1)c1ccccc1:

ion formed	atom	proton affinity (eV)
C[NH+](C)C(CC(OC(F)(F)F)c1ccnnc1)c1ccccc1	N	9.949
CN(C)C(CC(OC(F)(F)F)c1cc[nH+]nc1)c1ccccc1	N	9.772
CN(C)C(CC(OC(F)(F)F)c1ccn[nH+]c1)c1ccccc1	N	9.759

CCC(C)(C)B(O)O:

ion formed	atom	proton affinity (eV)
CCC(C)(C)B(O)[OH2+]	O	8.007

CC(=O)N(C)CCC#N:

ion formed	atom	proton affinity (eV)
CC(=[OH+])N(C)CCC#N	O	9.249
CC(=O)N(C)CCC#[NH+]	N	8.327

CS(=O)(=O)c1cccc(C(=O)CCl)c1:

ion formed	atom	proton affinity (eV)
CS(=O)(=O)c1cccc(C(=[OH+])CCl)c1	O	8.592
CS(=O)(=[OH+])c1cccc(C(=O)CCl)c1	O	8.456

C[Si](C)(C)NC(=O)NN:

ion formed	atom	proton affinity (eV)
C[Si](C)(C)NC(=[OH+])NN	O	9.671
C[Si](C)(C)NC(=O)N[NH3+]	N	9.271

CCC=NCOC:

ion formed	atom	proton affinity (eV)
CCC=[NH+]COC	N	9.786
CCC=NC[OH+]C	O	8.562

CC(=O)N=Cc1ccc([N+](=O)[O-])cc1:

ion formed	atom	proton affinity (eV)
CC(=O)[NH+]=Cc1ccc([N+](=O)[O-])cc1	N	9.185
CC(=[OH+])N=Cc1ccc([N+](=O)[O-])cc1	O	8.788

O=C(Nc1nnnc2ccccc12)C12CCCCCC1COCN2:

ion formed	atom	proton affinity (eV)
O=C(Nc1[nH+]nnc2ccccc12)C12CCCCCC1COCN2	N	10.163
O=C(Nc1nn[nH+]c2ccccc12)C12CCCCCC1COCN2	N	9.903
O=C(Nc1nnnc2ccccc12)C12CCCCCC1COC[NH2+]2	N	9.891
O=C(Nc1n[nH+]nc2ccccc12)C12CCCCCC1COCN2	N	9.849

COS(=O)(=O)c1cccc([Si](C)(C)C)c1:

ion formed	atom	proton affinity (eV)
COS(=O)(=[OH+])c1cccc([Si](C)(C)C)c1	O	8.546
C[OH+]S(=O)(=O)c1cccc([Si](C)(C)C)c1	O	8.044